**Geometry (calculated, isolated molecules, Å, at the energy minimum)**

39
C11H24N4
H 3.1100 -2.0096 0.4091
H -1.0410 2.2801 0.0806
C 0.4665 0.4128 2.6483
H -0.4619 -1.0779 -2.3586
H -2.6795 -1.2791 -1.0676
C 0.1126 -0.1745 0.3768
N 0.8004 1.6078 1.9052
H -0.0819 0.6699 3.5538
C 2.3661 -1.3559 0.8648
N -3.2446 -0.1663 0.5808
H 0.8703 2.9601 -2.1285
H 2.8373 -0.3915 1.0480
H 0.0693 2.2886 2.0654
H -3.5202 0.6451 0.0411
H 0.3877 3.3108 0.1030
H -1.7173 0.1481 -2.4427
C 0.5156 -2.6474 -0.1718
C 0.0536 2.3236 -1.7823
C -2.2276 -0.9003 -0.1498
C 0.7685 1.2600 0.4726
N -1.0441 -0.1341 -0.5251
H 1.5061 -0.9841 -1.0394
H -0.3535 -1.3624 1.9956
H 1.7917 1.2141 0.0907
H 0.1633 -3.0176 0.7940
C -0.7724 -0.1007 -1.9539
H 2.1024 -1.7929 1.8288
H -2.8097 0.1844 1.4256
H -1.9714 -1.7687 0.4556
N -0.3739 -0.3815 1.7467
H 0.2534 0.9920 -3.4600
H -0.8653 2.7575 -2.1815
H 1.2618 -3.3581 -0.5281
C -0.0056 2.3546 -0.2511
C 0.2655 0.9351 -2.3696
H -0.3222 -2.6654 -0.8648
C 1.1441 -1.2609 -0.0480
H 1.3789 -0.1115 2.9403
H 1.2670 0.5956 -2.1040

Structure: CC(C)[C@@]12NCN[C@@H]1CCCCN2CN

39
C11H24N4
N 1.6784 2.6104 1.9605
H -1.6949 2.6260 -0.8839
H -2.9051 -1.2544 0.5837
H -0.1980 1.8016 2.2007
C -1.4183 0.0767 -0.1019
H 2.7113 -1.4099 -1.9409
C -1.0516 -1.9813 1.4184
H 0.1054 2.5633 0.6345
C -1.8573 -1.3272 0.2811
C 0.5356 1.9193 1.3941
H -3.0876 0.7676 -1.0785
C 0.0791 0.3190 -0.4495
H 1.5960 -0.0273 2.5456
N 0.0128 1.4988 -1.3276
H 0.4747 1.3009 -2.2009
H 0.0232 -1.5961 3.2214
C -0.2886 -1.0296 2.3404
H 2.7832 -0.4005 -0.4840
C 2.2520 -0.5716 -1.4162
H 0.5645 -2.1403 -2.8973
N -2.1132 0.5803 -1.2861
C 0.1150 -1.2211 -2.5202
C 0.7689 -0.8566 -1.1869
H -1.8420 -1.9656 -0.6015
N 0.8607 0.6459 0.7552
H 2.3886 0.3169 -2.0360
H -1.7343 -2.5808 2.0221
H 2.0808 2.0783 2.7204
H -1.6215 0.7339 0.7572
H -1.5417 2.1546 -2.5895
H -0.3314 -2.6884 1.0010
H 0.2877 -0.4504 -3.2742
H 1.5799 -1.2421 1.3010
C -1.3878 1.8196 -1.5650
H 0.6942 -1.7349 -0.5458
C 0.9898 -0.4289 1.7309
H -0.9445 -0.2373 2.7095
H -0.9591 -1.3560 -2.4410
H 2.3950 2.6873 1.2496

Structure: CC(C)[C@@]12NCN[C@H]1CCCCN2CN

22
C7H11FO3
H -0.2773 3.1376 -0.5637
H 1.6018 -1.9970 2.2974
H -2.5016 1.0007 -0.5124
H 0.7586 1.8504 -2.3981
C 0.5321 -0.4087 -0.2391
C 0.0782 1.3618 -1.7061
H -0.4668 0.5735 -2.2197
O 0.9228 0.7735 -0.7036
H -1.4120 2.8544 -1.8823
O -0.4022 -1.0627 -0.6280
H -2.5523 1.5331 1.8577
C 1.5688 -3.1770 0.5174
H 1.2353 -4.1125 0.9668
H 1.2039 -3.1112 -0.5049
C 1.0804 -2.0212 1.3449
C -0.8632 2.3697 -1.0702
H 0.0077 -2.1149 1.5050
F 2.9529 -3.1855 0.4855
H -1.1688 2.7378 1.6288
C -1.8493 2.0167 1.1952
C -1.8204 1.7402 -0.1070
O 1.3713 -0.7589 0.7365

Structure: C=CCCOC(=O)OCCF

18
C5H5F3N2O2S
H 1.4683 -1.5954 1.0402
H 0.9641 -3.8265 0.0292
N 1.9861 0.8443 0.2299
C 0.3198 -2.9724 -0.1721
O -1.3156 1.8183 -0.8084
F -2.1222 3.1616 0.7740
C -0.0246 1.7595 -0.3543
F -3.4346 1.9706 -0.4485
C 0.7003 0.6111 -0.1294
F -2.2259 1.0421 1.0732
O 0.1926 -0.6123 -0.2563
H -0.5286 -3.0101 0.5074
S 0.9983 3.0855 -0.0978
C 1.0982 -1.6987 0.0210
H -0.0474 -3.0478 -1.1931
H 1.9478 -1.6301 -0.6572
N 2.2897 2.1064 0.2900
C -2.2661 1.9940 0.1521

Structure: CCOc1nnsc1OC(F)(F)F

47
C14H24N2O5SSi
H 1.8340 -4.4966 2.2412
H 0.4395 1.8686 0.0939
C 2.0260 -0.2984 1.1732
N 1.4217 -3.6204 1.9789
H 2.5923 -2.3878 -2.5681
H 4.7710 0.3186 2.1889
H -1.9477 -0.0414 0.1145
H -0.1800 -2.1939 -3.1150
H -1.2834 -1.0258 -2.3886
H 2.8616 -0.8086 0.6978
H -0.2210 1.1678 1.5554
C -4.3830 2.8035 -1.2384
H 3.4592 -1.4342 -1.3740
H -6.3845 0.2755 -0.5772
H 3.7359 -0.2382 3.3907
O 0.1990 -1.3848 1.0331
H -4.0121 3.7221 -1.6576
H -2.4743 2.0614 1.3473
N 3.9922 0.5426 2.7922
H 0.5995 1.4390 -2.6061
C 1.1945 -1.2250 2.0544
C 1.9063 -2.4780 2.4915
S 2.7251 1.1342 1.9544
H 2.3938 -2.7480 -0.8563
C 2.5127 -1.9368 -1.5775
C -2.3749 2.0625 0.2590
O 2.8654 -2.3910 3.2442
C 1.4565 0.7683 -2.5356
O -4.4926 0.9256 -0.0447
O 1.7840 1.6284 2.9044
H -6.4479 2.5321 -2.1117
H -0.7560 -2.4293 -1.4645
C -5.6625 1.0558 -0.7286
C -0.1019 1.0003 0.4826
H 2.2759 1.3208 -2.0712
H 1.7601 0.5064 -3.5504
C -5.6543 2.1842 -1.4751
C -3.7198 2.0039 -0.3651
H -1.3897 0.9085 -1.2541
C 0.7599 -0.2329 0.2666
H -1.9154 3.0122 -0.0184
H 0.7959 -0.7200 2.9373
H 0.6364 -3.5814 1.3539
Si 1.0582 -0.7609 -1.5469
C -1.4755 0.9017 -0.1656
C -0.4356 -1.6779 -2.1877
O 3.2558 1.9673 0.9230

Structure: C[Si](C)(C)[C@@]1(CCCc2ccco2)O[C@@H](C(N)=O)[C@@H]1S(N)(=O)=O

47
C14H24N2O5SSi
O 2.0205 -0.4130 -2.1150
H 1.3957 3.4072 -1.6295
C 2.0921 2.6466 -1.2721
H 0.2742 0.7524 2.7445
N 0.5639 -2.5007 -2.3375
O 1.7545 -2.0120 -0.2533
H 0.5955 2.9261 2.3897
C -0.1772 0.8389 -0.0847
C -2.8868 -3.6281 1.2001
H -0.7474 -3.5626 0.4702
H -0.0535 2.3798 -3.0326
C -0.6070 0.2041 2.4095
H -4.4660 -2.7966 2.5421
O -0.4738 -0.5466 -4.0966
H 3.5679 1.4944 1.4197
C -0.2552 -1.2859 2.3755
H 3.0261 3.1568 -1.0254
C -1.5280 -3.1797 1.1056
H -2.0735 0.0367 -2.0373
H 1.7470 3.9323 1.5164
O -2.5830 -1.9396 2.6279
C -3.4740 -2.8435 2.1334
Si 1.4399 1.8387 0.2771
C -0.2698 -0.4897 -0.8976
H 0.0870 3.8073 0.9473
O -0.8842 1.5444 -1.1893
H -1.3717 0.3600 3.1717
S 1.2019 -1.3387 -1.3903
H 0.5648 -1.4892 1.6867
H 1.1616 -3.3154 -2.3536
C 0.9075 3.2444 1.3960
H -1.4257 1.8408 1.3011
C -1.3956 -2.1578 1.9905
H 0.2951 -2.1384 -3.2512
C 2.7674 0.8224 1.1018
H -2.0476 0.2833 0.8040
C -0.4885 0.4358 -3.3669
H 0.0946 -1.5729 3.3705
H 2.2933 1.9319 -2.0656
N -0.1271 1.6690 -3.7388
H 3.1906 0.0857 0.4215
C -1.1349 0.8069 1.1079
H -0.8857 -1.2438 -0.4152
H 0.2925 1.7966 -4.6414
H 2.4077 0.2935 1.9840
H -3.3568 -4.4228 0.6487
C -1.0281 0.3412 -1.9494

Structure: C[Si](C)(C)[C@@]1(CCCc2ccco2)O[C@@H](C(N)=O)[C@H]1S(N)(=O)=O